## Calculated conformers (gas phase, atoms numbered as in the SMILES, hydrogens last, machine-learned potential, ±0.1 kcal/mol)

### OCC/C=C\[C@@H]1C[C@@H]1CCO

conformer	shape	relative energy (kcal/mol)
1	H12-O1-C2-C3 54°; O1-C2-C3-C4 -63°; C2-C3-C4-C5 98°; C4-C5-C6-C7 -153°; C7-C8-C9-C10 91°	0.00
2	H12-O1-C2-C3 54°; O1-C2-C3-C4 -63°; C2-C3-C4-C5 97°; C4-C5-C6-C7 -152°; C7-C8-C9-C10 92°	0.72
3	H12-O1-C2-C3 65°; O1-C2-C3-C4 174°; C2-C3-C4-C5 107°; C4-C5-C6-C7 -154°; C7-C8-C9-C10 -156°	1.58
4	H12-O1-C2-C3 -65°; O1-C2-C3-C4 59°; C2-C3-C4-C5 88°; C4-C5-C6-C7 -154°; C7-C8-C9-C10 -152°	2.03
5	H12-O1-C2-C3 49°; O1-C2-C3-C4 -62°; C2-C3-C4-C5 114°; C4-C5-C6-C7 -85°; C7-C8-C9-C10 -158°	2.58

### OCC/C=C/[C@@H]1C[C@H]1Cl

conformer	shape	relative energy (kcal/mol)
1	H10-O1-C2-C3 50°; O1-C2-C3-C4 -64°; C2-C3-C4-C5 108°; C4-C5-C6-C7 -17°	0.00
2	H10-O1-C2-C3 -53°; O1-C2-C3-C4 64°; C2-C3-C4-C5 -108°; C4-C5-C6-C7 95°	0.56
3	H10-O1-C2-C3 48°; O1-C2-C3-C4 -64°; C2-C3-C4-C5 107°; C4-C5-C6-C7 98°	0.67
4	H10-O1-C2-C3 179°; O1-C2-C3-C4 176°; C2-C3-C4-C5 117°; C4-C5-C6-C7 -17°	1.27
5	H10-O1-C2-C3 -55°; O1-C2-C3-C4 -59°; C2-C3-C4-C5 124°; C4-C5-C6-C7 -18°	1.76

### OCC/C=C\[C@@H]1C[C@@H]1Cl

conformer	shape	relative energy (kcal/mol)
1	H10-O1-C2-C3 -60°; O1-C2-C3-C4 64°; C2-C3-C4-C5 -93°; C4-C5-C6-C7 -170°	0.00
2	H10-O1-C2-C3 55°; O1-C2-C3-C4 -64°; C2-C3-C4-C5 95°; C4-C5-C6-C7 -144°	0.37
3	H10-O1-C2-C3 172°; O1-C2-C3-C4 -64°; C2-C3-C4-C5 -124°; C4-C5-C6-C7 151°	2.99
4	H10-O1-C2-C3 -69°; O1-C2-C3-C4 -176°; C2-C3-C4-C5 -122°; C4-C5-C6-C7 151°	3.13
5	H10-O1-C2-C3 179°; O1-C2-C3-C4 176°; C2-C3-C4-C5 112°; C4-C5-C6-C7 -73°	3.36